# Electron affinities of radicals (computed, isolated molecules, 298.15 K, machine-learned potential, ±0.6 kcal/mol)

radical: anion; electron affinity (kcal/mol)
- [CH2]C(=O)Nc1cnc(C2CC2)cn1: [CH2-]C(=O)Nc1cnc(C2CC2)cn1; 49.8
- CC(=O)[N]c1cnc(C2CC2)cn1: CC(=O)[N-]c1cnc(C2CC2)cn1; 69.3